**Proton affinity by substituent, calculated (isolated molecules, 298.15 K, machine-learned potential, ±2 kJ/mol)**

substituent: molecule | product | proton affinity (kJ/mol)
methylsulfonyl: CS(=O)(=O)C(=O)C(=O)c1ccc(F)cc1 | CS(=O)(=O)C(=[OH+])C(=O)c1ccc(F)cc1 | 757.7
H: O=CC(=O)c1ccc(F)cc1 | O=C(C=[OH+])c1ccc(F)cc1 | 778.4
ethynyl: C#CC(=O)C(=O)c1ccc(F)cc1 | C#CC(=[OH+])C(=O)c1ccc(F)cc1 | 805.3
silyl: O=C([SiH3])C(=O)c1ccc(F)cc1 | O=C(C(=[OH+])[SiH3])c1ccc(F)cc1 | 806.9
benzyl: O=C(Cc1ccccc1)C(=O)c1ccc(F)cc1 | O=C(C(=[OH+])Cc1ccccc1)c1ccc(F)cc1 | 824.9
4-aminophenyl: Nc1ccc(C(=O)C(=O)c2ccc(F)cc2)cc1 | Nc1ccc(C(=[OH+])C(=O)c2ccc(F)cc2)cc1 | 909.8